**Calculated geometry (isolated molecules, Å, at the energy minimum)**

**N#Cc1cccc(C2CC2)n1, C9H8N2**

19
C9H8N2
H -0.33 3.47 0.73
C -3.14 -0.13 0.30
N -0.80 -0.31 0.02
C -1.74 1.86 0.55
H 1.62 2.00 0.22
H 2.52 -0.17 -0.31
H 2.43 -2.51 0.54
C -1.84 0.49 0.29
H 0.35 -1.89 -1.67
H 0.61 -2.36 0.74
C 1.35 -1.80 -1.26
N -4.20 -0.59 0.33
C -0.46 2.42 0.53
C 1.55 -0.65 -0.30
H -2.62 2.44 0.77
C 0.41 0.24 -0.00
C 0.62 1.60 0.25
H 2.16 -2.04 -1.92
C 1.50 -2.08 0.20

Rotational constants (GHz): 1.819, 0.860, 0.612

**C=C(/C=C/C=N/O)c1[nH]nc(F)c1CCO, C10H12FN3O2**

28
C10H12FN3O2
O -4.18 -3.10 1.40
H 1.77 -2.05 -2.29
C 0.30 2.90 -0.46
F 0.63 4.05 0.11
C 0.50 -0.61 -1.42
O 1.14 -0.08 1.91
H -1.68 -0.29 0.23
C -2.45 -2.31 0.30
H -1.50 1.19 -2.19
C 1.89 1.13 1.92
H -0.34 -2.60 -1.29
H -4.86 -2.73 1.97
C 0.29 0.82 -1.12
N -0.78 2.81 -1.20
H 0.80 -0.23 2.80
H 2.80 1.02 2.51
H 2.32 -0.28 -2.43
N -3.41 -1.98 1.08
C 1.04 1.70 -0.36
C -1.52 -1.29 -0.15
C 1.59 -1.00 -2.09
H 2.90 2.31 0.46
H 1.29 1.95 2.34
C 2.25 1.44 0.48
C -0.49 -1.57 -0.96
H 2.80 0.60 0.07
H -2.33 -3.34 -0.03
N -0.77 1.52 -1.59

Rotational constants (GHz): 0.724, 0.282, 0.279

**C=C(/C=C\C=N\O)c1[nH]nc(F)c1CCO, C10H12FN3O2**

28
C10H12FN3O2
C -0.31 -0.14 -1.14
C -2.70 -0.40 -0.76
C 1.07 -2.24 1.71
C -1.85 1.88 -1.01
N 1.71 -0.32 -2.12
H -2.75 2.21 -1.51
H -1.33 3.87 -0.66
H 0.34 1.02 -2.79
C -1.66 0.42 -0.95
H -2.58 -1.47 -0.75
O 1.96 -1.16 2.02
H -0.72 -1.13 1.34
N 0.27 1.57 1.03
C 0.36 -1.14 -0.46
H 0.67 -2.59 2.65
H 2.63 -1.13 1.34
O 1.46 1.57 1.74
F 2.64 -1.94 -0.81
C 0.13 2.65 0.35
H -0.67 -2.71 0.58
N 0.52 0.30 -2.11
H 1.52 0.65 2.05
H -3.70 -0.00 -0.61
C 1.60 -1.17 -1.13
C -0.07 -1.82 0.80
H 0.88 3.44 0.41
C -1.06 2.84 -0.48
H 1.64 -3.06 1.26

Rotational constants (GHz): 0.726, 0.466, 0.414

**CS(=O)(=O)c1ncnc2c1O[C@@H](C(=O)O)C2, C8H8N2O5S**

24
C8H8N2O5S
O -0.30 0.91 -3.90
O 0.98 -2.53 1.93
O 1.19 -0.42 -0.97
H -2.39 -1.59 2.13
H -0.38 -1.34 -1.89
N 0.11 2.50 0.71
C 0.63 0.28 0.04
O -0.74 -0.89 -2.68
S -0.20 -1.97 1.37
N -0.47 0.63 2.08
C 0.60 1.65 -0.18
H 0.55 2.57 -2.15
H -0.77 2.60 2.57
H -1.68 -3.15 2.65
C 1.20 0.48 -2.11
H -1.20 -1.62 3.46
C 1.17 1.91 -1.54
C -0.38 1.93 1.82
C -0.02 0.19 -2.98
C -1.51 -2.08 2.53
H 2.09 0.26 -2.69
H 2.17 2.33 -1.46
O -0.67 -2.42 0.09
C 0.02 -0.21 1.17

Rotational constants (GHz): 0.788, 0.416, 0.317

**FC(F)c1ccnc(COc2ccccc2)c1, C13H11F2NO**

28
C13H11F2NO
C -2.53 1.35 -1.63
C -0.35 1.35 -0.97
H 0.52 -1.02 -1.78
H -3.23 1.35 -2.46
C 2.73 -0.98 0.81
C 2.00 -3.23 0.33
C -2.47 1.26 2.14
F -3.74 1.70 2.29
H 1.42 2.43 -1.51
C -2.99 1.32 -0.32
H 2.02 -4.29 0.54
C -0.70 1.34 0.37
C -2.05 1.32 0.70
N -1.24 1.35 -1.97
H 3.39 -2.70 1.88
C 1.20 -2.74 -0.69
H -2.41 0.25 2.55
O 1.97 0.85 -0.42
H 0.06 1.34 1.13
H 1.21 0.90 -2.36
C 1.93 -0.50 -0.23
C 2.77 -2.34 1.08
H 3.32 -0.28 1.38
F -1.67 2.05 2.89
H 0.60 -3.42 -1.28
C 1.16 -1.38 -0.98
C 1.10 1.39 -1.39
H -4.05 1.32 -0.11

Rotational constants (GHz): 0.722, 0.283, 0.249

**COC(=O)[C@@H]1C[C@@H]([N+](=O)[O-])CO1, C6H9NO5**

21
C6H9NO5
H -1.58 -0.57 1.57
H -0.10 0.39 1.79
O 0.95 1.82 0.06
H -0.19 3.95 -0.93
H 1.64 -2.39 -0.27
C -0.01 1.37 -0.52
H -1.51 -0.15 -0.77
H 0.86 3.21 -2.15
C 0.30 -1.63 1.29
O -0.68 2.01 -1.47
O 0.12 -3.94 1.28
C 1.22 -1.46 0.09
C -0.55 -0.03 -0.29
H -0.81 3.69 -2.59
O -1.66 -2.82 0.75
C -0.57 -0.39 1.21
H 0.83 -1.77 2.23
N -0.49 -2.90 1.10
O 0.36 -0.94 -0.91
H 2.01 -0.75 0.34
C -0.16 3.31 -1.80

Rotational constants (GHz): 2.829, 0.480, 0.462